Electron affinities of radicals (computed, isolated molecules, 298.15 K, from a machine-learned potential, ±1.8 kJ/mol)

radical: anion | electron affinity (kJ/mol)
FC1=C[N]C=N1: Fc1c[n-]cn1 | 261.1